Conformers, calculated (gas phase, atoms numbered as in the SMILES, hydrogens last, ±0.004 eV):

**CS[C@H](O)[C@H](C)Oc1nc(Br)cnc1SC(C)=O**

conformer,shape,relative energy (eV)
1,C1-S2-C3-O4 -58°; S2-C3-O4-H23 -57°; S2-C3-C5-C6 -168°; C3-C5-O7-C8 -93°; C5-O7-C8-N9 -7°; hydrogen bond O4-H···O18 1.94 Å,0.000
2,C1-S2-C3-O4 -75°; S2-C3-O4-H23 -38°; S2-C3-C5-C6 49°; C3-C5-O7-C8 -94°; C5-O7-C8-N9 -15°,0.078
3,C1-S2-C3-O4 -61°; S2-C3-O4-H23 -79°; S2-C3-C5-C6 -75°; C3-C5-O7-C8 -153°; C5-O7-C8-N9 -15°; hydrogen bond O4-H···O18 2.20 Å,0.084
4,C1-S2-C3-O4 -67°; S2-C3-O4-H23 -44°; S2-C3-C5-C6 61°; C3-C5-O7-C8 -82°; C5-O7-C8-N9 9°,0.146
5,C1-S2-C3-O4 42°; S2-C3-O4-H23 -81°; S2-C3-C5-C6 -168°; C3-C5-O7-C8 -158°; C5-O7-C8-N9 6°,0.173

**CS[C@H](O)[C@@H](C)Oc1nc(Br)cnc1SC(C)=O**

conformer,shape,relative energy (eV)
1,C1-S2-C3-O4 -65°; S2-C3-O4-H23 -63°; S2-C3-C5-C6 -65°; C3-C5-O7-C8 142°; C5-O7-C8-N9 9°; hydrogen bond O4-H···O18 1.95 Å,0.000
2,C1-S2-C3-O4 -62°; S2-C3-O4-H23 -76°; S2-C3-C5-C6 -88°; C3-C5-O7-C8 78°; C5-O7-C8-N9 -16°; hydrogen bond O4-H···N9 1.98 Å,0.120
3,C1-S2-C3-O4 48°; S2-C3-O4-H23 -87°; S2-C3-C5-C6 -52°; C3-C5-O7-C8 148°; C5-O7-C8-N9 6°; hydrogen bond O4-H···O18 2.04 Å,0.134
4,C1-S2-C3-O4 -77°; S2-C3-O4-H23 -34°; S2-C3-C5-C6 172°; C3-C5-O7-C8 95°; C5-O7-C8-N9 13°,0.219